**Calculated tautomeric equilibria (isolated molecules, 298.15 K, ±0.02 eV)**

tautomer A: tautomer B; ΔH (A to B) (eV); ΔG (A to B) (eV); B at equilibrium (%)
- C#CCC(=O)Nc1cccc(C(C)C)c1: C#CC=C(O)Nc1cccc(C(C)C)c1; 0.732; 0.740; <1
- C#CCC(=O)Nc1cccc(C(C)C)c1: C#CCC(O)=Nc1cccc(C(C)C)c1; 0.580; 0.596; <1
- COCC(CO)C(=O)NCc1ccccc1: COCC(CO)C(O)=NCc1ccccc1; 0.590; 0.616; <1
- COCC(CO)C(=O)NCc1ccccc1: COCC(CO)=C(O)NCc1ccccc1; 1.061; 1.043; <1
- NC(=O)C1OC1Oc1ccccc1: N=C(O)C1OC1Oc1ccccc1; 0.534; 0.542; <1
- NC(=O)C1OC1Oc1ccccc1: NC(O)=C1OC1Oc1ccccc1; 1.684; 1.650; <1
- Cc1cccc(C=CCC(N)=O)c1: Cc1cccc(C=CC=C(N)O)c1; 0.775; 0.779; <1
- Cc1cccc(C=CCC(N)=O)c1: Cc1cccc(C=CCC(=N)O)c1; 0.488; 0.501; <1
- CC(=O)Nc1cncc(S)c1: CC(O)=NC1=CC(=S)CN=C1; 1.365; 1.387; <1
- CC(=O)Nc1cncc(S)c1: C=C(O)N=C1C=NC=C(S)C1; 2.134; 2.170; <1
- CC(=O)Nc1cncc(S)c1: CC(=O)N=C1C=NCC(=S)C1; 1.524; 1.534; <1
- CC(=O)Nc1cncc(S)c1: C=C(O)N=C1C=NCC(S)=C1; 1.921; 1.945; <1
- C=CNC(C=C)OC(C)=O: C=CC(N=CC)OC(=C)O; 0.989; 1.005; <1
- C=CNC(C=C)OC(C)=O: C=CNC(C=C)OC(=C)O; 1.253; 1.291; <1
- C=CNC(C=C)OC(C)=O: C=CC(N=CC)OC(C)=O; -0.125; -0.150; >99
- CC(=O)Oc1cc(-c2ccccc2)oc1CN: C=C(O)Oc1cc(-c2ccccc2)oc1CN; 1.044; 1.100; <1
- CC(C)(C)C1CC(F)C(=O)O1: CC(C)(C)C1CC(F)=C(O)O1; 1.197; 1.184; <1
- Fc1cnnc(S)c1: Fc1cn[nH]c(=S)c1; -0.194; -0.179; >99
- CC(=O)Oc1cccc(S(=O)(=O)NCC#N)c1: C=C(O)Oc1cccc(S(=O)(=O)NCC#N)c1; 0.992; 1.041; <1
- ON=C(CC(F)F)c1ccncc1: O=NC(CC(F)F)=C1C=CNC=C1; 0.914; 0.908; <1
- ON=C(CC(F)F)c1ccncc1: O=NC(CC(F)F)c1ccncc1; 0.833; 0.802; <1
- CP(C)CC(=O)SCCC(=O)O: CP(C)C=C(O)SCC=C(O)O; 1.651; 1.678; <1
- CP(C)CC(=O)SCCC(=O)O: CP(C)C=C(O)SCCC(=O)O; 0.725; 0.716; <1
- CP(C)CC(=O)SCCC(=O)O: CP(C)CC(=O)SCC=C(O)O; 0.868; 0.892; <1